Bond dissociation enthalpy by substituent, calculated (gas phase, 298.15 K, ±0.016 eV)

substituent,molecule,product,bond dissociation enthalpy (eV)
phenyl,CCCc1ccccc1,CC[CH]c1ccccc1 + [H],3.816
ethynyl,C#CCCC,C#C[CH]CC + [H],3.871
formyl,CCCC=O,CC[CH]C=O + [H],3.933
acetyl,CCCC(C)=O,CC[CH]C(C)=O + [H],3.990
methylthio,CCCSC,CC[CH]SC + [H],4.023
cyano,CCCC#N,CC[CH]C#N + [H],4.027
carboxy,CCCC(=O)O,CC[CH]C(=O)O + [H],4.085
methoxycarbonyl,CCCC(=O)OC,CC[CH]C(=O)OC + [H],4.086
carbamoyl,CCCC(N)=O,CC[CH]C(N)=O + [H],4.097
hydroxy,CCCO,CC[CH]O + [H],4.122
methoxy,CCCOC,CC[CH]OC + [H],4.133
nitro,CCC[N+](=O)[O-],CC[CH][N+](=O)[O-] + [H],4.196
chloro,CCCCl,CC[CH]Cl + [H],4.238
methyl,CCCC,C[CH]CC + [H],4.279
bromo,CCCBr,CC[CH]Br + [H],4.289
isopropyl,CCCC(C)C,CC[CH]C(C)C + [H],4.302
tert-butyl,CCCC(C)(C)C,CC[CH]C(C)(C)C + [H],4.310
methylsulfonyl,CCCS(C)(=O)=O,CC[CH]S(C)(=O)=O + [H],4.363
H,CCC,[CH2]CC + [H],4.395
trifluoromethyl,CCCC(F)(F)F,CC[CH]C(F)(F)F + [H],4.426